Geometry and vibrations of O=C(CCO)c1cccc(Cc2ccccc2)c1, C16H16O2, computed (gas phase, Å, at the energy minimum)

34
O=C(CCO)c1cccc(Cc2ccccc2)c1 C16H16O2
C 1.3366 -2.2717 0.3999
H 0.3589 -2.2631 -0.0878
H -3.5719 -0.3784 2.7227
C 1.8428 -3.6974 0.5197
C 1.3537 2.7334 -0.9475
C 2.8221 0.8563 -1.2955
H 1.1985 -1.8325 1.3915
H -1.7501 1.2843 2.5976
C 0.7812 0.5956 -0.0336
C 2.5217 2.1963 -1.4833
H 2.8119 -3.7043 1.0252
C -3.3101 0.0615 1.7706
H 0.0916 -0.0287 0.5174
C -3.9951 -0.3076 0.6200
O 3.2935 -1.8603 -0.8868
H 1.1455 -4.2793 1.1193
C -3.6513 0.2677 -0.6004
O 1.9272 -4.3410 -0.7353
H -1.0725 3.4108 -0.2040
C 2.2806 -1.3952 -0.3931
H 1.1223 3.7793 -1.1054
C -1.9265 1.5747 0.4823
H 3.1900 2.8259 -2.0532
C 0.4717 1.9421 -0.2148
C -2.6238 1.1994 -0.6671
H -0.5445 2.9170 1.3905
C -2.2825 0.9986 1.6992
H -2.3530 1.6372 -1.6196
H -4.7915 -1.0361 0.6720
H -4.1839 -0.0115 -1.4987
C 1.9473 0.0482 -0.5671
H 3.7175 0.4155 -1.7084
C -0.7791 2.5444 0.3908
H 2.6212 -3.8811 -1.2170

Vibrational wavenumbers, cm⁻¹: 5, 28, 34, 43, 58, 112, 147, 168, 199, 222, 265, 298, 324, 343, 410, 419, 439, 448, 474, 497, 530, 561, 585, 629, 631, 671, 703, 712, 729, 772, 805, 839, 860, 882, 893, 906, 932, 950, 960, 970, 988, 1007, 1008, 1017, 1019, 1025, 1050, 1068, 1098, 1105, 1108, 1172, 1181, 1190, 1199, 1202, 1215, 1234, 1243, 1279, 1304, 1335, 1348, 1356, 1364, 1398, 1404, 1432, 1448, 1464, 1483, 1491, 1511, 1523, 1534, 1630, 1634, 1652, 1655, 1728, 3031, 3035, 3036, 3080, 3082, 3106, 3170, 3171, 3172, 3187, 3196, 3196, 3197, 3208, 3215, 3804
Zero-point energy: 7.653 eV
Entropy at 298.15 K (vibrations below 60 cm^-1 counted as 60): 535.4 J/(mol K)
Rotational constants (GHz): 0.513, 0.282, 0.199